**Computed vibrations (gas phase, harmonic)**

CN(/C=N/O)[C@H]1CCN[C@H](OC(F)F)N1, C7H14F2N4O2

Harmonic vibrations (cm^-1): 29, 38, 61, 85, 126, 132, 181, 184, 199, 236, 243, 297, 301, 310, 328, 400, 422, 448, 497, 512, 519, 555, 581, 647, 701, 727, 764, 808, 837, 876, 909, 943, 961, 977, 989, 1047, 1055, 1098, 1110, 1117, 1131, 1158, 1175, 1218, 1239, 1254, 1265, 1275, 1302, 1323, 1353, 1366, 1372, 1379, 1401, 1421, 1430, 1447, 1460, 1476, 1480, 1497, 1501, 1521, 1524, 1534, 1699, 2992, 2994, 3023, 3059, 3101, 3112, 3117, 3137, 3140, 3153, 3162, 3549, 3580, 3859
Zero-point energy: 149.3 kcal/mol
Entropy at 298.15 K (vibrations below 60 cm^-1 counted as 60): 512.5 J/(mol K)
Rotational constants (GHz): 1.260, 0.258, 0.242

CN(/C=N\O)[C@H]1CCN[C@@H](OC(F)F)N1, C7H14F2N4O2

Harmonic vibrations (cm^-1): 23, 47, 52, 61, 94, 124, 130, 165, 228, 234, 277, 308, 311, 326, 378, 412, 426, 457, 497, 529, 565, 579, 593, 642, 739, 766, 834, 862, 886, 907, 926, 939, 974, 1001, 1038, 1087, 1099, 1114, 1119, 1131, 1151, 1153, 1162, 1177, 1218, 1224, 1242, 1285, 1329, 1336, 1360, 1379, 1382, 1393, 1407, 1415, 1427, 1439, 1443, 1465, 1480, 1484, 1500, 1519, 1524, 1538, 1721, 2952, 2958, 3039, 3058, 3064, 3104, 3108, 3125, 3145, 3182, 3183, 3497, 3532, 3851
Zero-point energy: 149.9 kcal/mol
Entropy at 298.15 K (vibrations below 60 cm^-1 counted as 60): 514.6 J/(mol K)
Rotational constants (GHz): 0.884, 0.358, 0.320

Brc1ccc(C2CC2)nn1, C7H7BrN2

Harmonic vibrations (cm^-1): 52, 85, 142, 222, 250, 304, 357, 414, 435, 555, 619, 651, 772, 781, 809, 831, 847, 926, 929, 995, 1049, 1052, 1068, 1095, 1108, 1128, 1152, 1170, 1213, 1218, 1252, 1315, 1425, 1454, 1461, 1502, 1582, 1617, 3152, 3154, 3182, 3197, 3224, 3245, 3257
Zero-point energy: 80.4 kcal/mol
Entropy at 298.15 K (vibrations below 60 cm^-1 counted as 60): 396.9 J/(mol K)
Rotational constants (GHz): 3.923, 0.393, 0.367

COc1ccc(C(=O)/C=C/[C@H](O)C2CCC2)cc1, C15H18O3

Harmonic vibrations (cm^-1): 14, 27, 45, 68, 78, 94, 114, 129, 153, 183, 234, 244, 253, 273, 287, 300, 314, 333, 380, 423, 462, 509, 528, 558, 600, 633, 641, 660, 706, 747, 770, 793, 810, 831, 846, 872, 891, 905, 923, 941, 967, 972, 978, 990, 1009, 1026, 1038, 1057, 1065, 1079, 1125, 1133, 1182, 1182, 1191, 1201, 1213, 1223, 1238, 1257, 1261, 1269, 1275, 1292, 1299, 1312, 1320, 1338, 1342, 1363, 1400, 1408, 1448, 1481, 1483, 1490, 1508, 1517, 1519, 1554, 1621, 1652, 1678, 1722, 2984, 3027, 3061, 3066, 3071, 3075, 3098, 3118, 3131, 3141, 3161, 3162, 3194, 3204, 3206, 3216, 3223, 3838
Zero-point energy: 189.0 kcal/mol
Entropy at 298.15 K (vibrations below 60 cm^-1 counted as 60): 564.9 J/(mol K)
Rotational constants (GHz): 1.038, 0.146, 0.136

COc1ccc(C(=O)/C=C\[C@H](O)C2CCC2)cc1, C15H18O3

Harmonic vibrations (cm^-1): 17, 36, 54, 64, 90, 108, 113, 133, 160, 175, 230, 239, 269, 289, 309, 339, 378, 396, 424, 465, 491, 513, 534, 570, 619, 625, 641, 677, 705, 745, 762, 790, 809, 817, 831, 851, 878, 906, 940, 951, 972, 975, 990, 1004, 1011, 1020, 1032, 1047, 1078, 1081, 1133, 1140, 1167, 1183, 1190, 1205, 1213, 1234, 1243, 1261, 1263, 1273, 1277, 1280, 1303, 1306, 1332, 1337, 1347, 1385, 1431, 1450, 1462, 1481, 1483, 1490, 1508, 1517, 1518, 1555, 1620, 1647, 1661, 1700, 3004, 3029, 3047, 3062, 3067, 3073, 3100, 3115, 3129, 3140, 3145, 3164, 3186, 3199, 3204, 3213, 3224, 3726
Zero-point energy: 189.5 kcal/mol
Entropy at 298.15 K (vibrations below 60 cm^-1 counted as 60): 555.4 J/(mol K)
Rotational constants (GHz): 1.775, 0.131, 0.126

N#CC[C@@H]1C=C[C@@H](C(F)F)C=C1, C9H9F2N

Harmonic vibrations (cm^-1): 32, 66, 86, 110, 159, 166, 283, 340, 370, 377, 414, 481, 488, 560, 579, 588, 637, 744, 765, 825, 924, 934, 957, 994, 1005, 1014, 1041, 1069, 1091, 1113, 1126, 1158, 1193, 1219, 1230, 1283, 1292, 1348, 1352, 1383, 1397, 1419, 1422, 1452, 1478, 1689, 1737, 2296, 3013, 3018, 3061, 3099, 3112, 3156, 3166, 3189, 3191
Zero-point energy: 102.5 kcal/mol
Entropy at 298.15 K (vibrations below 60 cm^-1 counted as 60): 435.8 J/(mol K)
Rotational constants (GHz): 2.617, 0.429, 0.380